# Calculated conformers (gas phase, atoms numbered as in the SMILES, hydrogens last, ±0.1 kcal/mol)

## NC[C@]12CCC[C@@H]1C[C@@H](C(=O)O)C2

| conformer | shape | relative energy (kcal/mol) |
| --- | --- | --- |
| 1 | H14-N1-C2-C3 -171°; N1-C2-C3-C4 -71°; C8-C9-C10-O11 15°; C9-C10-O12-H28 -177° | 0.00 |
| 2 | H14-N1-C2-C3 -173°; N1-C2-C3-C4 -71°; C8-C9-C10-O11 90°; C9-C10-O12-H28 177° | 0.23 |
| 3 | H14-N1-C2-C3 57°; N1-C2-C3-C4 -69°; C8-C9-C10-O11 -133°; C9-C10-O12-H28 179° | 1.02 |
| 4 | H14-N1-C2-C3 -84°; N1-C2-C3-C4 176°; C8-C9-C10-O11 12°; C9-C10-O12-H28 -177° | 1.69 |
| 5 | H14-N1-C2-C3 -67°; N1-C2-C3-C4 49°; C8-C9-C10-O11 14°; C9-C10-O12-H28 -177° | 2.40 |

## NC[C@]12CCC[C@@H]1CO[C@H](F)SC2

| conformer | shape | relative energy (kcal/mol) |
| --- | --- | --- |
| 1 | H14-N1-C2-C3 -84°; N1-C2-C3-C4 -73° | 0.00 |
| 2 | H14-N1-C2-C3 87°; N1-C2-C3-C4 -60° | 2.99 |
| 3 | H14-N1-C2-C3 77°; N1-C2-C3-C4 -66° | 3.42 |
| 4 | H14-N1-C2-C3 50°; N1-C2-C3-C4 162° | 3.52 |
| 5 | H14-N1-C2-C3 -68°; N1-C2-C3-C4 55° | 4.96 |

## NC[C@]12CCC[C@H]1O[C@@H](NN)[C@H]2Cc1cc(O)ccc1CO

| conformer | shape | relative energy (kcal/mol) |
| --- | --- | --- |
| 1 | H23-N1-C2-C3 -175°; N1-C2-C3-C4 -67°; O8-C9-N10-N11 -61°; C9-N10-N11-H36 -85°; C9-C12-C13-C14 -176° | 0.00 |
| 2 | H23-N1-C2-C3 161°; N1-C2-C3-C4 175°; O8-C9-N10-N11 -56°; C9-N10-N11-H36 32°; C9-C12-C13-C14 -177° | 0.81 |
| 3 | H23-N1-C2-C3 -73°; N1-C2-C3-C4 54°; O8-C9-N10-N11 -68°; C9-N10-N11-H36 -32°; C9-C12-C13-C14 -69° | 1.35 |
| 4 | H23-N1-C2-C3 -163°; N1-C2-C3-C4 174°; O8-C9-N10-N11 37°; C9-N10-N11-H36 -27°; C9-C12-C13-C14 -177°; hydrogen bond N11-H···O8 2.21 Å | 2.86 |
| 5 | H23-N1-C2-C3 71°; N1-C2-C3-C4 -64°; O8-C9-N10-N11 -57°; C9-N10-N11-H36 -87°; C9-C12-C13-C14 -69° | 3.12 |

## NC[C@]12CCC[C@H]1O[C@@H](NN)[C@@H]2Cc1cc(O)ccc1CO

| conformer | shape | relative energy (kcal/mol) |
| --- | --- | --- |
| 1 | H23-N1-C2-C3 172°; N1-C2-C3-C4 58°; O8-C9-N10-N11 -58°; C9-N10-N11-H36 -84°; C9-C12-C13-C14 163° | 0.00 |
| 2 | H23-N1-C2-C3 80°; N1-C2-C3-C4 168°; O8-C9-N10-N11 -61°; C9-N10-N11-H36 -85°; C9-C12-C13-C14 175° | 0.77 |
| 3 | H23-N1-C2-C3 -60°; N1-C2-C3-C4 52°; O8-C9-N10-N11 -168°; C9-N10-N11-H36 -163°; C9-C12-C13-C14 59° | 1.16 |
| 4 | H23-N1-C2-C3 62°; N1-C2-C3-C4 -68°; O8-C9-N10-N11 -67°; C9-N10-N11-H36 -35°; C9-C12-C13-C14 62° | 1.47 |
| 5 | H23-N1-C2-C3 172°; N1-C2-C3-C4 59°; O8-C9-N10-N11 -66°; C9-N10-N11-H36 -35°; C9-C12-C13-C14 68° | 2.34 |

## NC[C@]12CCC[C@H]1OC2

| conformer | shape | relative energy (kcal/mol) |
| --- | --- | --- |
| 1 | H10-N1-C2-C3 70°; N1-C2-C3-C4 61° | 0.00 |
| 2 | H10-N1-C2-C3 177°; N1-C2-C3-C4 -61° | 0.22 |
| 3 | H10-N1-C2-C3 -62°; N1-C2-C3-C4 62° | 0.28 |
| 4 | H10-N1-C2-C3 -174°; N1-C2-C3-C4 -73° | 3.66 |
| 5 | H10-N1-C2-C3 69°; N1-C2-C3-C4 53° | 3.81 |

## NC[C@]12CCCC[C@]1(NN)[C@H]([N+](=O)[O-])CC2

| conformer | shape | relative energy (kcal/mol) |
| --- | --- | --- |
| 1 | H17-N1-C2-C3 167°; N1-C2-C3-C4 -59°; C7-C8-N9-N10 -56°; C8-N9-N10-H30 -157°; C8-C11-N12-O13 -115°; C2 on C3 axial; C16 on C3 equatorial; N9 on C8 axial; C11 on C8 equatorial | 0.00 |
| 2 | H17-N1-C2-C3 -163°; N1-C2-C3-C4 -57°; C7-C8-N9-N10 -67°; C8-N9-N10-H30 -104°; C8-C11-N12-O13 -110°; C2 on C3 axial; C16 on C3 equatorial; N9 on C8 axial; C11 on C8 equatorial | 1.58 |
| 3 | H17-N1-C2-C3 61°; N1-C2-C3-C4 -55°; C7-C8-N9-N10 -67°; C8-N9-N10-H30 139°; C8-C11-N12-O13 68°; C2 on C3 axial; C16 on C3 equatorial; N9 on C8 axial; C11 on C8 equatorial | 2.97 |
| 4 | H17-N1-C2-C3 96°; N1-C2-C3-C4 72°; C7-C8-N9-N10 -55°; C8-N9-N10-H30 -158°; C8-C11-N12-O13 -106°; C2 on C3 axial; C16 on C3 equatorial; N9 on C8 axial; C11 on C8 equatorial | 3.08 |
| 5 | H17-N1-C2-C3 -84°; N1-C2-C3-C4 -64°; C7-C8-N9-N10 -67°; C8-N9-N10-H30 -155°; C8-C11-N12-O13 -114°; C2 on C3 axial; C16 on C3 equatorial; N9 on C8 axial; C11 on C8 equatorial | 3.45 |